Computed proton affinities (isolated molecules, 298.15 K, from a machine-learned potential, ±2 kJ/mol)

**COC(=O)c1ccnnc1Nc1cnsc1**

ion formed: atom; proton affinity (kJ/mol)
COC(=O)c1ccn[nH+]c1Nc1cnsc1: N; 947
COC(=O)c1cc[nH+]nc1Nc1cnsc1: N; 930
COC(=O)c1ccnnc1Nc1c[nH+]sc1: N; 919
COC(=O)c1ccnnc1[NH2+]c1cnsc1: N; 856

**O=[N+]([O-])OCc1ccncc1**

O=[N+]([O-])OCc1cc[nH+]cc1: N; 921

**CCOc1n[nH]nc1S(N)(=O)=O**

CCOc1n[nH][nH+]c1S(N)(=O)=O: N; 840
CCOc1[nH+][nH]nc1S(N)(=O)=O: N; 840
CCOc1n[nH]nc1S(N)(=O)=[OH+]: O; 825
CC[OH+]c1n[nH]nc1S(N)(=O)=O: O; 806

**Cc1ccc(N=CC=CS(C)(=O)=O)cc1**

Cc1ccc([NH+]=CC=CS(C)(=O)=O)cc1: N; 930